## Geometry (calculated, gas phase, Å, at the energy minimum)

27
C11H14N2
C 1.9766 -0.2055 -1.0370
H 3.9575 -0.9370 -0.5768
H 0.0375 2.3445 0.2561
H 2.3292 0.7523 -1.4257
C -0.5664 1.5344 0.6450
H 1.6971 -0.0468 0.0048
H -1.9965 -1.3746 -0.2854
H 2.7423 -2.2032 -0.7188
C 0.7091 -0.6012 -1.7988
C -1.7623 0.5469 2.4980
C -0.9807 1.5745 1.9701
H -1.2624 0.1259 -2.2729
H 3.3723 -1.4197 -2.1675
H -0.0928 1.3919 -1.9448
C -0.4389 0.4105 -1.6166
C -2.1178 -0.5164 1.6651
H -2.1772 1.4655 4.2584
C -1.6986 -0.5442 0.3433
N 1.2432 -0.8449 -4.3565
C 1.0049 -0.7532 -3.2281
H 0.3728 -1.5767 -1.4365
N -2.1301 0.5491 3.8452
C -0.9137 0.4770 -0.1923
H -0.6944 2.4061 2.6009
C 3.0761 -1.2514 -1.1327
H -2.9606 0.0178 4.0467
H -2.7260 -1.3214 2.0571
SMILES: CC[C@H](C#N)Cc1ccc(N)cc1

32
C14H15FO2
H 1.1870 -3.3528 -1.5591
H -1.9252 1.8903 -0.3372
H -3.3566 3.4212 1.0006
H 1.3410 -0.3799 2.0356
C -1.6610 2.1214 0.6843
C -0.1975 1.8506 2.5655
C -0.5174 1.5440 1.2448
H 0.6877 1.4317 3.0218
H 0.2948 -2.4188 0.6155
H 2.3912 0.7375 1.1641
O 0.7985 -0.4951 -2.6758
O -1.5535 -0.6587 -0.4809
C 1.9426 -1.1421 0.1107
C 0.4510 -2.5464 -1.5071
C -2.1185 3.2500 2.7329
F -2.8958 4.0784 3.4531
C 0.5912 -1.6875 -2.7465
C 1.5837 0.0175 1.0469
H 0.6488 1.1584 -0.4953
H 0.7317 -1.7368 -4.8773
C 0.3336 0.6273 0.4110
H 2.4054 -0.7560 -0.7962
C 0.5840 -1.7643 -0.2143
C -2.4692 2.9743 1.4232
H 2.6255 -1.8537 0.5718
H -0.5308 -3.0241 -1.5580
C -0.3963 -0.5969 -0.1486
H 0.9819 -3.3211 -4.0908
H -0.6337 -2.6400 -4.1923
C 0.4204 -2.3883 -4.0671
H -0.7501 2.9527 4.3437
C -0.9946 2.7072 3.3210
SMILES: CC(=O)C[C@H]1CC[C@H](c2ccc(F)cc2)C1=O